Conformers, calculated (gas phase, atoms numbered as in the SMILES, hydrogens last, ±0.004 eV)

**COC(=O)c1cc(C(=O)O)nnc1C#C[Si@@](C)(CCl)CC=O**

{"conformer": "1", "shape": "C1-O2-C3-O4 -3°; O2-C3-C5-C6 36°; C6-C7-C8-O9 0°; C7-C8-O10-H27 0°; C15-Si16-C18-Cl19 171°; hydrogen bond O10-H···N11 2.00 Å", "delta_e_ev": 0.000}
{"conformer": "2", "shape": "C1-O2-C3-O4 1°; O2-C3-C5-C6 -149°; C6-C7-C8-O9 1°; C7-C8-O10-H27 0°; C15-Si16-C18-Cl19 175°; hydrogen bond O10-H···N11 2.01 Å", "delta_e_ev": 0.033}
{"conformer": "3", "shape": "C1-O2-C3-O4 -1°; O2-C3-C5-C6 154°; C6-C7-C8-O9 0°; C7-C8-O10-H27 0°; C15-Si16-C18-Cl19 -67°; hydrogen bond O10-H···N11 2.00 Å", "delta_e_ev": 0.091}
{"conformer": "4", "shape": "C1-O2-C3-O4 1°; O2-C3-C5-C6 -45°; C6-C7-C8-O9 0°; C7-C8-O10-H27 0°; C15-Si16-C18-Cl19 63°; hydrogen bond O10-H···N11 2.00 Å", "delta_e_ev": 0.109}
{"conformer": "5", "shape": "C1-O2-C3-O4 -1°; O2-C3-C5-C6 152°; C6-C7-C8-O9 -1°; C7-C8-O10-H27 -180°; C15-Si16-C18-Cl19 -178°", "delta_e_ev": 0.151}

**O=CC/N=C/C(=O)O**

{"conformer": "1", "shape": "O1-C2-C3-N4 149°; C2-C3-N4-C5 -130°; N4-C5-C6-O7 180°; C5-C6-O8-H13 0°; hydrogen bond O8-H···N4 2.06 Å", "delta_e_ev": 0.000}
{"conformer": "2", "shape": "O1-C2-C3-N4 -17°; C2-C3-N4-C5 74°; N4-C5-C6-O7 -177°; C5-C6-O8-H13 0°; hydrogen bond O8-H···N4 2.04 Å", "delta_e_ev": 0.017}
{"conformer": "3", "shape": "O1-C2-C3-N4 -150°; C2-C3-N4-C5 132°; N4-C5-C6-O7 -179°; C5-C6-O8-H13 180°", "delta_e_ev": 0.086}
{"conformer": "4", "shape": "O1-C2-C3-N4 19°; C2-C3-N4-C5 -75°; N4-C5-C6-O7 177°; C5-C6-O8-H13 180°", "delta_e_ev": 0.134}

**O=CC/N=C\C(=O)O**

{"conformer": "1", "shape": "O1-C2-C3-N4 15°; C2-C3-N4-C5 -66°; N4-C5-C6-O7 -20°; C5-C6-O8-H13 -180°", "delta_e_ev": 0.000}
{"conformer": "2", "shape": "O1-C2-C3-N4 -164°; C2-C3-N4-C5 172°; N4-C5-C6-O7 7°; C5-C6-O8-H13 -179°", "delta_e_ev": 0.043}
{"conformer": "3", "shape": "O1-C2-C3-N4 -16°; C2-C3-N4-C5 63°; N4-C5-C6-O7 -158°; C5-C6-O8-H13 180°", "delta_e_ev": 0.073}
{"conformer": "4", "shape": "O1-C2-C3-N4 42°; C2-C3-N4-C5 -91°; N4-C5-C6-O7 -120°; C5-C6-O8-H13 0°; hydrogen bond O8-H···O1 1.82 Å", "delta_e_ev": 0.109}

**Cc1ccc(-c2ccc(B(O)O)s2)cc1**

{"conformer": "1", "shape": "C4-C5-C6-C7 -27°; C8-C9-B10-O11 -1°; C9-B10-O11-H23 179°; C9-B10-O12-H24 -1°", "delta_e_ev": 0.000}
{"conformer": "2", "shape": "C4-C5-C6-C7 153°; C8-C9-B10-O11 -2°; C9-B10-O11-H23 -1°; C9-B10-O12-H24 180°", "delta_e_ev": 0.003}
{"conformer": "3", "shape": "C4-C5-C6-C7 153°; C8-C9-B10-O11 14°; C9-B10-O11-H23 5°; C9-B10-O12-H24 4°", "delta_e_ev": 0.101}

**C=C(C)C[C@@](N)(C#N)OC**

{"conformer": "1", "shape": "C1-C2-C4-C5 -98°; C2-C4-C5-N6 54°; C4-C5-N6-H18 89°; C4-C5-O9-C10 -177°", "delta_e_ev": 0.000}
{"conformer": "2", "shape": "C1-C2-C4-C5 107°; C2-C4-C5-N6 -50°; C4-C5-N6-H18 77°; C4-C5-O9-C10 -175°", "delta_e_ev": 0.042}
{"conformer": "3", "shape": "C1-C2-C4-C5 120°; C2-C4-C5-N6 -40°; C4-C5-N6-H18 -47°; C4-C5-O9-C10 -62°", "delta_e_ev": 0.044}
{"conformer": "4", "shape": "C1-C2-C4-C5 21°; C2-C4-C5-N6 62°; C4-C5-N6-H18 -177°; C4-C5-O9-C10 -54°", "delta_e_ev": 0.048}
{"conformer": "5", "shape": "C1-C2-C4-C5 95°; C2-C4-C5-N6 -61°; C4-C5-N6-H18 167°; C4-C5-O9-C10 60°", "delta_e_ev": 0.066}

**CO[C@@H]1CCC[C@@H]2CC[C@@H](NCc3nc[nH]n3)[C@H]21**

{"conformer": "1", "shape": "C1-O2-C3-C4 -81°; C9-C10-N11-C12 -81°; C10-N11-C12-C13 -68°; N11-C12-C13-N14 -58°; O2 on C3 equatorial; C8 on C7 equatorial; C10 on C18 equatorial", "delta_e_ev": 0.000}
{"conformer": "2", "shape": "C1-O2-C3-C4 -72°; C9-C10-N11-C12 -65°; C10-N11-C12-C13 -56°; N11-C12-C13-N14 99°; O2 on C3 equatorial; C8 on C7 equatorial; C10 on C18 equatorial", "delta_e_ev": 0.015}
{"conformer": "3", "shape": "C1-O2-C3-C4 -71°; C9-C10-N11-C12 -150°; C10-N11-C12-C13 67°; N11-C12-C13-N14 46°; O2 on C3 equatorial; C8 on C7 equatorial; C10 on C18 equatorial", "delta_e_ev": 0.016}
{"conformer": "4", "shape": "C1-O2-C3-C4 74°; C9-C10-N11-C12 -151°; C10-N11-C12-C13 65°; N11-C12-C13-N14 50°; O2 on C3 equatorial; C8 on C7 equatorial; C10 on C18 equatorial", "delta_e_ev": 0.081}
{"conformer": "5", "shape": "C1-O2-C3-C4 -147°; C9-C10-N11-C12 -75°; C10-N11-C12-C13 167°; N11-C12-C13-N14 157°; O2 on C3 equatorial; C8 on C7 equatorial; C10 on C18 equatorial", "delta_e_ev": 0.112}